Calculated heats of reaction (gas phase, 298.15 K, machine-learned potential, ±0.03 eV):

reaction,type,heat of reaction (eV),ΔG (eV)
CC(=O)Nc1ccc(C(C)C)cc1 + C = CC + CC(C)c1ccc(NC=O)cc1,exchange of groups with methane,0.369,0.364
CC(=O)Nc1ccc(C(C)C)cc1 + ClCl = CC(=O)Nc1ccc(C(C)C)cc1Cl + Cl,chlorination of the aromatic ring,-1.334,-1.302
CC(=O)Nc1ccc(C(C)C)cc1 + ClCl = CC(C)c1ccc(NC(=O)CCl)cc1 + Cl,chlorination of a saturated carbon,-1.179,-1.124
CC(=O)Nc1ccc(C(C)C)cc1 + O[N+](=O)[O-] = CC(=O)Nc1ccc(C(C)C)cc1[N+](=O)[O-] + O,nitration of the aromatic ring with nitric acid,-1.355,-1.270
CC(=O)Nc1ccc(C(C)C)cc1 + C = CC(=O)Nc1ccc(C)cc1 + CCC,exchange of groups with methane,0.168,0.058
CC(=O)Nc1ccc(C(C)C)cc1 + O = CC(=O)O + CC(C)c1ccc(N)cc1,hydrolysis of the C(=O)-N bond,0.073,0.015
CC(=O)Nc1ccc(C(C)C)cc1 + ClCl = CC(=O)Nc1ccc(C(C)C)c(Cl)c1 + Cl,chlorination of the aromatic ring,-1.254,-1.225
CC(=O)Nc1ccc(C(C)C)cc1 + ClCl = CC(=O)Nc1ccc(C(C)CCl)cc1 + Cl,chlorination of a saturated carbon,-1.256,-1.229